Calculated conformers of C#CC/C=C\C=C/c1cccs1 (isolated molecules, atoms numbered as in the SMILES, hydrogens last, ±0.4 kJ/mol)

conformer  shape                                                  relative energy (kJ/mol)
1          C2-C3-C4-C5 -137°; C4-C5-C6-C7 176°; C6-C7-C8-C9 174°  0.0
2          C2-C3-C4-C5 120°; C4-C5-C6-C7 169°; C6-C7-C8-C9 -33°   1.2
3          C2-C3-C4-C5 130°; C4-C5-C6-C7 -171°; C6-C7-C8-C9 33°   1.6
4          C2-C3-C4-C5 139°; C4-C5-C6-C7 52°; C6-C7-C8-C9 26°     8.8